**Tautomers (computed, isolated molecules, 298.15 K, machine-learned potential, ±1.9 kJ/mol)**

tautomer A              tautomer B                ΔH (A to B) (kJ/mol)  ΔG (A to B) (kJ/mol)  B at equilibrium (%)
COC(=O)c1ccc(N)o1       COC(=O)C1C=CC(=N)O1       28.3                  29.2                  <1
COC(=O)c1ccc(N)o1       COC(=O)C1=CCC(=N)O1       29.9                  30.1                  <1
COC(=O)c1ccc(N)o1       COC(O)=C1C=CC(=N)O1       104.8                 105.4                 <1
COC(=O)c1ccc(O)o1       COC(=O)C1=CCC(=O)O1       -29.0                 -29.0                 >99
COC(=O)c1ccc(O)o1       COC(=O)C1C=CC(=O)O1       -30.0                 -29.5                 >99
COC(=O)c1ccc(O)o1       COC(O)=C1C=CC(=O)O1       40.0                  40.4                  <1
COC(=O)c1ccc(S)o1       COC(O)=C1C=CC(=S)O1       81.1                  83.7                  <1
COC(=O)c1ccc(S)o1       COC(=O)C1C=CC(=S)O1       19.7                  22.3                  <1
COC(=O)c1ccc(S)o1       COC(=O)C1=CCC(=S)O1       27.4                  29.6                  <1
COP(=O)(OC)Oc1ccc(N)o1  COP(=O)(OC)OC1=CCC(=N)O1  1.5                   2.5                   27